A distorted molecule, calculated positions (Å) and forces (eV/Å, ±0.009). Atoms in the order of the SMILES, hydrogens last

CP(C)C[C@](N)(C#N)CC(=O)O

Energy above the relaxed shape: 2.15 eV

atom  x (Å)  y (Å)  z (Å)  Fx (eV/Å)  Fy (eV/Å)  Fz (eV/Å)
C1    0.60   -2.07  -1.84  2.92       -2.59      0.53
P2    0.37   -1.80  -0.06  -1.66      0.00       -0.49
C3    1.96   -2.17  0.61   2.80       -1.33      -2.12
C4    0.46   0.00   -0.02  -1.93      1.00       4.56
C5    -0.95  0.76   -0.05  -0.06      -2.31      -3.16
N6    -1.83  0.24   0.93   -1.39      3.56       1.54
C7    -1.63  0.42   -1.42  8.06       3.53       16.88
N8    -2.01  0.26   -2.38  -6.81      -2.92      -16.17
C9    -0.78  2.24   -0.02  0.26       1.37       1.40
C10   -0.05  2.72   1.26   1.18       1.71       0.18
O11   0.75   3.66   1.25   -1.57      -2.04      0.02
O12   -0.38  2.09   2.42   3.95       4.36       0.35
H13   1.54   -1.58  -2.25  -1.16      -0.44      0.42
H14   0.77   -3.22  -1.89  -0.15      1.83       -0.24
H15   -0.24  -1.87  -2.43  -1.29      0.57       -0.81
H16   2.20   -3.27  0.53   -0.49      0.92       0.13
H17   2.05   -1.91  1.62   -0.01      0.46       1.40
H18   2.81   -1.68  0.03   -1.00      -0.33      0.76
H19   0.91   0.27   1.04   -0.89      -0.42      -1.94
H20   1.10   0.43   -0.70  1.60       1.02       -2.01
H21   -1.85  -0.71  1.04   0.15       -2.66      -0.01
H22   -2.80  0.62   0.86   1.19       -0.51      -0.06
H23   -0.23  2.67   -0.86  0.04       -0.41      -0.04
H24   -1.73  2.78   0.00   -0.03      -0.35      -0.09
H25   -0.98  1.47   2.26   -3.71      -4.03      -1.02